Isomers of C6H8N2O2 (computed, gas phase, 298.15 K, from a machine-learned potential, ±0.8 kJ/mol)

isomer: relative enthalpy (kJ/mol)
N#C/C=C\C(=O)OCCN: 5.1
N#C/C=C/C(=O)OCCN: 0.0